## Computed bond dissociation enthalpy by substituent (gas phase, 298.15 K, ±0.02 eV)

substituent,molecule,product,bond dissociation enthalpy (eV)
methoxy,CON1CCC(C(N)=O)CC1=O,CON1CC[C](C(N)=O)CC1=O + [H],4.036
dimethylamino,CN(C)N1CCC(C(N)=O)CC1=O,CN(C)N1CC[C](C(N)=O)CC1=O + [H],4.011
bromo,NC(=O)C1CCN(Br)C(=O)C1,NC(=O)[C]1CCN(Br)C(=O)C1 + [H],4.030
phenyl,NC(=O)C1CCN(c2ccccc2)C(=O)C1,NC(=O)[C]1CCN(c2ccccc2)C(=O)C1 + [H],3.977
methyl,CN1CCC(C(N)=O)CC1=O,CN1CC[C](C(N)=O)CC1=O + [H],4.000
acetoxy,CC(=O)ON1CCC(C(N)=O)CC1=O,CC(=O)ON1CC[C](C(N)=O)CC1=O + [H],4.030
vinyl,C=CN1CCC(C(N)=O)CC1=O,C=CN1CC[C](C(N)=O)CC1=O + [H],4.012
isopropyl,CC(C)N1CCC(C(N)=O)CC1=O,CC(C)N1CC[C](C(N)=O)CC1=O + [H],3.976
mercapto,NC(=O)C1CCN(S)C(=O)C1,NC(=O)[C]1CCN(S)C(=O)C1 + [H],4.003
ethynyl,C#CN1CCC(C(N)=O)CC1=O,C#CN1CC[C](C(N)=O)CC1=O + [H],3.995
fluoro,NC(=O)C1CCN(F)C(=O)C1,NC(=O)[C]1CCN(F)C(=O)C1 + [H],4.050
H,NC(=O)C1CCNC(=O)C1,NC(=O)[C]1CCNC(=O)C1 + [H],3.988
hydroxy,NC(=O)C1CCN(O)C(=O)C1,NC(=O)[C]1CCN(O)C(=O)C1 + [H],4.024
cyclopropyl,NC(=O)C1CCN(C2CC2)C(=O)C1,NC(=O)[C]1CCN(C2CC2)C(=O)C1 + [H],4.005
methoxycarbonyl,COC(=O)N1CCC(C(N)=O)CC1=O,COC(=O)N1CC[C](C(N)=O)CC1=O + [H],3.952
ethyl,CCN1CCC(C(N)=O)CC1=O,CCN1CC[C](C(N)=O)CC1=O + [H],4.003
benzyl,NC(=O)C1CCN(Cc2ccccc2)C(=O)C1,NC(=O)[C]1CCN(Cc2ccccc2)C(=O)C1 + [H],3.986
tert-butyl,CC(C)(C)N1CCC(C(N)=O)CC1=O,CC(C)(C)N1CC[C](C(N)=O)CC1=O + [H],4.013
hydroxymethyl,NC(=O)C1CCN(CO)C(=O)C1,NC(=O)[C]1CCN(CO)C(=O)C1 + [H],4.003
aminomethyl,NCN1CCC(C(N)=O)CC1=O,NCN1CC[C](C(N)=O)CC1=O + [H],4.017
amino,NC(=O)C1CCN(N)C(=O)C1,NC(=O)[C]1CCN(N)C(=O)C1 + [H],4.008
chloro,NC(=O)C1CCN(Cl)C(=O)C1,NC(=O)[C]1CCN(Cl)C(=O)C1 + [H],4.034
acetyl,CC(=O)N1CCC(C(N)=O)CC1=O,CC(=O)N1CC[C](C(N)=O)CC1=O + [H],3.940
methylthio,CSN1CCC(C(N)=O)CC1=O,CSN1CC[C](C(N)=O)CC1=O + [H],4.008
nitro,NC(=O)C1CCN([N+](=O)[O-])C(=O)C1,NC(=O)[C]1CCN([N+](=O)[O-])C(=O)C1 + [H],4.050
methylsulfonyl,CS(=O)(=O)N1CCC(C(N)=O)CC1=O,CS(=O)(=O)N1CC[C](C(N)=O)CC1=O + [H],4.026
acetamido,CC(=O)NN1CCC(C(N)=O)CC1=O,CC(=O)NN1CC[C](C(N)=O)CC1=O + [H],4.102
carboxy,NC(=O)C1CCN(C(=O)O)C(=O)C1,NC(=O)[C]1CCN(C(=O)O)C(=O)C1 + [H],3.974
carbamoyl,NC(=O)C1CCN(C(N)=O)C(=O)C1,NC(=O)[C]1CCN(C(N)=O)C(=O)C1 + [H],3.931
trifluoromethyl,NC(=O)C1CCN(C(F)(F)F)C(=O)C1,NC(=O)[C]1CCN(C(F)(F)F)C(=O)C1 + [H],4.034
cyano,N#CN1CCC(C(N)=O)CC1=O,N#CN1CC[C](C(N)=O)CC1=O + [H],4.022
formyl,NC(=O)C1CCN(C=O)C(=O)C1,NC(=O)[C]1CCN(C=O)C(=O)C1 + [H],3.972

substituent,molecule,product,bond dissociation enthalpy (eV)
methoxy,COc1c[nH]c2cc(C(C)C)ccc12,COC1=C[N]c2cc(C(C)C)ccc21 + [H],3.626
methylthio,CSc1c[nH]c2cc(C(C)C)ccc12,CSC1=C[N]c2cc(C(C)C)ccc21 + [H],3.687
hydroxymethyl,CC(C)c1ccc2c(CO)c[nH]c2c1,CC(C)c1ccc2c(c1)[N]C=C2CO + [H],3.944
nitro,CC(C)c1ccc2c([N+](=O)[O-])c[nH]c2c1,CC(C)c1ccc2c(c1)[N]C=C2[N+](=O)[O-] + [H],4.073
amino,CC(C)c1ccc2c(N)c[nH]c2c1,CC(C)c1ccc2c(c1)[N]C=C2N + [H],3.460
trifluoromethyl,CC(C)c1ccc2c(C(F)(F)F)c[nH]c2c1,CC(C)c1ccc2c(c1)[N]C=C2C(F)(F)F + [H],4.094
vinyl,C=Cc1c[nH]c2cc(C(C)C)ccc12,C=CC1=C[N]c2cc(C(C)C)ccc21 + [H],3.706
H,CC(C)c1ccc2cc[nH]c2c1,CC(C)c1ccc2c(c1)[N]C=C2 + [H],3.962
dimethylamino,CC(C)c1ccc2c(N(C)C)c[nH]c2c1,CC(C)c1ccc2c(c1)[N]C=C2N(C)C + [H],3.466
methylsulfonyl,CC(C)c1ccc2c(S(C)(=O)=O)c[nH]c2c1,CC(C)c1ccc2c(c1)[N]C=C2S(C)(=O)=O + [H],4.128
carboxy,CC(C)c1ccc2c(C(=O)O)c[nH]c2c1,CC(C)c1ccc2c(c1)[N]C=C2C(=O)O + [H],4.063
formyl,CC(C)c1ccc2c(C=O)c[nH]c2c1,CC(C)c1ccc2c(c1)[N]C=C2C=O + [H],4.050
fluoro,CC(C)c1ccc2c(F)c[nH]c2c1,CC(C)c1ccc2c(c1)[N]C=C2F + [H],3.784
bromo,CC(C)c1ccc2c(Br)c[nH]c2c1,CC(C)c1ccc2c(c1)[N]C=C2Br + [H],3.832
methoxycarbonyl,COC(=O)c1c[nH]c2cc(C(C)C)ccc12,COC(=O)C1=C[N]c2cc(C(C)C)ccc21 + [H],4.034
methyl,Cc1c[nH]c2cc(C(C)C)ccc12,CC1=C[N]c2cc(C(C)C)ccc21 + [H],3.861
ethyl,CCc1c[nH]c2cc(C(C)C)ccc12,CCC1=C[N]c2cc(C(C)C)ccc21 + [H],3.868
chloro,CC(C)c1ccc2c(Cl)c[nH]c2c1,CC(C)c1ccc2c(c1)[N]C=C2Cl + [H],3.814
mercapto,CC(C)c1ccc2c(S)c[nH]c2c1,CC(C)c1ccc2c(c1)[N]C=C2S + [H],3.742
carbamoyl,CC(C)c1ccc2c(C(N)=O)c[nH]c2c1,CC(C)c1ccc2c(c1)[N]C=C2C(N)=O + [H],3.984
ethynyl,C#Cc1c[nH]c2cc(C(C)C)ccc12,C#CC1=C[N]c2cc(C(C)C)ccc21 + [H],3.812
aminomethyl,CC(C)c1ccc2c(CN)c[nH]c2c1,CC(C)c1ccc2c(c1)[N]C=C2CN + [H],3.900
acetamido,CC(=O)Nc1c[nH]c2cc(C(C)C)ccc12,CC(=O)NC1=C[N]c2cc(C(C)C)ccc21 + [H],3.714
isopropyl,CC(C)c1ccc2c(C(C)C)c[nH]c2c1,CC(C)C1=C[N]c2cc(C(C)C)ccc21 + [H],3.871
acetoxy,CC(=O)Oc1c[nH]c2cc(C(C)C)ccc12,CC(=O)OC1=C[N]c2cc(C(C)C)ccc21 + [H],3.815
cyano,CC(C)c1ccc2c(C#N)c[nH]c2c1,CC(C)c1ccc2c(c1)[N]C=C2C#N + [H],3.989
hydroxy,CC(C)c1ccc2c(O)c[nH]c2c1,CC(C)c1ccc2c(c1)[N]C=C2O + [H],3.609
tert-butyl,CC(C)c1ccc2c(C(C)(C)C)c[nH]c2c1,CC(C)c1ccc2c(c1)[N]C=C2C(C)(C)C + [H],3.881
phenyl,CC(C)c1ccc2c(-c3ccccc3)c[nH]c2c1,CC(C)c1ccc2c(c1)[N]C=C2c1ccccc1 + [H],3.772
acetyl,CC(=O)c1c[nH]c2cc(C(C)C)ccc12,CC(=O)C1=C[N]c2cc(C(C)C)ccc21 + [H],4.015
cyclopropyl,CC(C)c1ccc2c(C3CC3)c[nH]c2c1,CC(C)c1ccc2c(c1)[N]C=C2C1CC1 + [H],3.785